Calculated proton affinities (isolated molecules, 298.15 K, machine-learned potential, ±0.5 kcal/mol)

C=CCN(C)C(=O)CN(C)C:

ion formed: atom; proton affinity (kcal/mol)
- C=CCN(C)C(=O)C[NH+](C)C: N; 238.0
- C=CCN(C)C(=[OH+])CN(C)C: O; 231.3

O=C(O)COC(=O)CO:

- O=C(O)COC(=[OH+])CO: O; 197.9
- O=C(CO)OCC(O)=[OH+]: O; 193.9
- O=C(O)C[OH+]C(=O)CO: O; 181.5

C#Cc1cccnc1C(C)C:

- C#Cc1ccc[nH+]c1C(C)C: N; 227.3

CC(C)COC(=O)CBr:

- CC(C)COC(=[OH+])CBr: O; 198.8
- CC(C)C[OH+]C(=O)CBr: O; 181.1

COC(C=O)C=COC(F)(F)F:

- COC(C=[OH+])C=COC(F)(F)F: O; 195.6
- C[OH+]C(C=O)C=COC(F)(F)F: O; 195.0

COCc1cccc(CC2CC2)c1:

- C[OH+]Cc1cccc(CC2CC2)c1: O; 200.1

COCC(C)(O)OC:

- COC(C)(O)C[OH+]C: O; 203.3
- COCC(C)(O)[OH+]C: O; 202.9